Calculated conformers (gas phase, atoms numbered as in the SMILES, hydrogens last, ±0.4 kJ/mol)

**N#C[C@@H]1[C@@H](C[C@H](O)OC(F)(F)F)C[C@H]2NCSCC[C@@H]12**

{"conformer": "1", "shape": "C3-C4-C5-C6 -179°; C4-C5-C6-O7 48°; C5-C6-O7-H26 171°; C5-C6-O8-C9 -151°; C6-O8-C9-F10 -53°", "energy_above_the_lowest_kj_per_mol": 0.0}
{"conformer": "2", "shape": "C3-C4-C5-C6 176°; C4-C5-C6-O7 179°; C5-C6-O7-H26 173°; C5-C6-O8-C9 -151°; C6-O8-C9-F10 -172°", "energy_above_the_lowest_kj_per_mol": 5.2}
{"conformer": "3", "shape": "C3-C4-C5-C6 -177°; C4-C5-C6-O7 49°; C5-C6-O7-H26 170°; C5-C6-O8-C9 -151°; C6-O8-C9-F10 67°", "energy_above_the_lowest_kj_per_mol": 5.5}
{"conformer": "4", "shape": "C3-C4-C5-C6 -168°; C4-C5-C6-O7 -64°; C5-C6-O7-H26 176°; C5-C6-O8-C9 -151°; C6-O8-C9-F10 67°", "energy_above_the_lowest_kj_per_mol": 7.3}
{"conformer": "5", "shape": "C3-C4-C5-C6 -173°; C4-C5-C6-O7 -65°; C5-C6-O7-H26 -56°; C5-C6-O8-C9 -154°; C6-O8-C9-F10 58°", "energy_above_the_lowest_kj_per_mol": 13.7}

**C#C[C@@]1(CC[C@@H]2CCCC[C@@H]2N(C)C)CCCC[C@@H]1C=C**

{"conformer": "1", "shape": "C2-C3-C4-C5 65°; C3-C4-C5-C6 -164°; C4-C5-C6-C7 -65°; C10-C11-N12-C13 59°; C18-C19-C20-C21 130°; C2 on C3 equatorial; C4 on C3 axial; C20 on C19 equatorial; C5 on C6 axial; N12 on C11 equatorial", "energy_above_the_lowest_kj_per_mol": 0.0}
{"conformer": "2", "shape": "C2-C3-C4-C5 65°; C3-C4-C5-C6 178°; C4-C5-C6-C7 47°; C10-C11-N12-C13 -48°; C18-C19-C20-C21 -2°; C2 on C3 equatorial; C4 on C3 axial; C20 on C19 equatorial; C5 on C6 equatorial; N12 on C11 axial", "energy_above_the_lowest_kj_per_mol": 14.1}
{"conformer": "3", "shape": "C2-C3-C4-C5 60°; C3-C4-C5-C6 -172°; C4-C5-C6-C7 -172°; C10-C11-N12-C13 73°; C18-C19-C20-C21 1°", "energy_above_the_lowest_kj_per_mol": 24.1}
{"conformer": "4", "shape": "C2-C3-C4-C5 47°; C3-C4-C5-C6 71°; C4-C5-C6-C7 -107°; C10-C11-N12-C13 -177°; C18-C19-C20-C21 130°; C2 on C3 equatorial; C4 on C3 axial; C20 on C19 equatorial; C5 on C6 equatorial; N12 on C11 axial", "energy_above_the_lowest_kj_per_mol": 29.2}
{"conformer": "5", "shape": "C2-C3-C4-C5 -52°; C3-C4-C5-C6 162°; C4-C5-C6-C7 -73°; C10-C11-N12-C13 58°; C18-C19-C20-C21 135°", "energy_above_the_lowest_kj_per_mol": 30.8}